**Reaction enthalpies from bond strengths, computed (isolated molecules, 298.15 K, bond dissociation enthalpies in kcal/mol, ±0.5 kcal/mol)**

C#Cc1csc(Cl)n1 + hydrogen bromide (Br) -> C#Cc1csc(Br)n1 + hydrogen chloride (Cl)
Broken: C-Cl in C#Cc1csc(Cl)n1 92.9, Br-H in hydrogen bromide (Br) 87.2
Formed: C-Br in C#Cc1csc(Br)n1 78.2, Cl-H in hydrogen chloride (Cl) 103.0
ΔH = 180.1 - 181.2 = -1.1 kcal/mol